Computed conformers (isolated molecules, atoms numbered as in the SMILES, hydrogens last, machine-learned potential, ±0.4 kJ/mol)

**CC(=O)N[C@@H](Cc1cccc(F)c1)[C@H]1CCCN1**

conformer: shape, energy above the lowest (kJ/mol)
- 1: C1-C2-N4-C5 171°; C2-N4-C5-C6 73°; N4-C5-C6-C7 -174°; C5-C6-C7-C8 70°; N4-C5-C14-C15 -66°, 0.0
- 2: C1-C2-N4-C5 172°; C2-N4-C5-C6 72°; N4-C5-C6-C7 -175°; C5-C6-C7-C8 -109°; N4-C5-C14-C15 -65°, 0.3
- 3: C1-C2-N4-C5 -173°; C2-N4-C5-C6 81°; N4-C5-C6-C7 61°; C5-C6-C7-C8 87°; N4-C5-C14-C15 60°, 3.8
- 4: C1-C2-N4-C5 -171°; C2-N4-C5-C6 132°; N4-C5-C6-C7 -60°; C5-C6-C7-C8 -68°; N4-C5-C14-C15 58°, 6.0
- 5: C1-C2-N4-C5 -170°; C2-N4-C5-C6 127°; N4-C5-C6-C7 -55°; C5-C6-C7-C8 -62°; N4-C5-C14-C15 53°, 9.4

**CN(C)[C@@H]1c2cccnc2CN[C@@H]1C=O**

- 1: C1-N2-C4-C5 -80°; N12-C13-C14-O15 16°, 0.0
- 2: C1-N2-C4-C5 66°; N12-C13-C14-O15 7°, 5.3
- 3: C1-N2-C4-C5 -88°; N12-C13-C14-O15 160°, 7.4
- 4: C1-N2-C4-C5 -58°; N12-C13-C14-O15 -177°, 9.6
- 5: C1-N2-C4-C5 66°; N12-C13-C14-O15 155°, 13.6